**Electron affinities of radicals (calculated, isolated molecules, 298.15 K, ±1.9 kJ/mol)**

radical: anion | electron affinity (kJ/mol)
[O]c1cscc1CO: [O-]c1cscc1CO | 235.0
c1noc2c1CC[N]C2: c1noc2c1CC[N-]C2 | 130.9
CC(C)CC(N)C[S]: CC(C)CC(N)C[S-] | 219.0
CCOC1=NC=C[N]1: CCOc1ncc[n-]1 | 214.7
COC1CCCC([O])C1: COC1CCCC([O-])C1 | 203.5